Heats of reaction, computed (isolated molecules, 298.15 K, machine-learned potential, ±0.8 kcal/mol)

reaction	type	heat of reaction (kcal/mol)	ΔG (kcal/mol)
NS(=O)(=O)c1c[nH]nc1[N+](=O)[O-] + ClCl ⇌ NS(=O)(=O)c1c([N+](=O)[O-])n[nH]c1Cl + Cl	chlorination of the aromatic ring	-22.5	-22.0
NS(=O)(=O)c1c[nH]nc1[N+](=O)[O-] + O[N+](=O)[O-] ⇌ NS(=O)(=O)c1c([N+](=O)[O-])n[nH]c1[N+](=O)[O-] + O	nitration of the aromatic ring with nitric acid	-14.3	-13.2